Vibrations, computed (isolated molecules, harmonic):

FC(F)c1cccc2n[nH]c(/C=N/[C@@H]3CCCN[C@@H]4CCC[C@@H]34)c12, C18H22F2N4:

Vibrational wavenumbers, cm⁻¹: 16, 29, 34, 62, 72, 80, 98, 118, 135, 158, 177, 218, 227, 232, 261, 281, 322, 330, 359, 361, 367, 385, 401, 455, 486, 512, 525, 551, 559, 561, 580, 589, 645, 648, 659, 678, 732, 739, 765, 772, 787, 819, 824, 831, 861, 873, 898, 917, 922, 933, 939, 968, 981, 987, 993, 1023, 1037, 1048, 1049, 1069, 1078, 1082, 1099, 1106, 1113, 1133, 1135, 1139, 1174, 1184, 1193, 1204, 1213, 1241, 1247, 1264, 1265, 1283, 1302, 1306, 1322, 1329, 1339, 1344, 1346, 1352, 1361, 1370, 1371, 1377, 1385, 1395, 1398, 1406, 1411, 1422, 1441, 1482, 1484, 1488, 1493, 1495, 1497, 1508, 1515, 1534, 1564, 1610, 1667, 1686, 2954, 3006, 3015, 3023, 3027, 3032, 3038, 3039, 3053, 3073, 3077, 3081, 3091, 3106, 3109, 3111, 3112, 3178, 3199, 3215, 3501, 3626
Zero-point energy: 1015.4 kJ/mol
Entropy at 298.15 K (vibrations below 60 cm^-1 counted as 60): 615.7 J/(mol K)
Rotational constants (GHz): 0.475, 0.119, 0.106

FC(F)c1cccc2n[nH]c(/C=N/[C@@H]3CCCN[C@H]4CCC[C@H]43)c12, C18H22F2N4:

Vibrational wavenumbers, cm⁻¹: 14, 28, 34, 49, 63, 70, 95, 125, 151, 160, 198, 222, 236, 248, 249, 289, 318, 341, 351, 356, 370, 390, 402, 469, 479, 508, 510, 534, 546, 564, 570, 584, 626, 652, 676, 678, 736, 766, 769, 785, 800, 824, 837, 856, 863, 877, 884, 906, 933, 939, 950, 964, 974, 990, 993, 1015, 1030, 1041, 1048, 1062, 1074, 1080, 1088, 1120, 1125, 1143, 1151, 1166, 1175, 1185, 1202, 1205, 1215, 1239, 1252, 1264, 1281, 1285, 1312, 1318, 1325, 1333, 1337, 1341, 1352, 1352, 1360, 1365, 1377, 1386, 1390, 1395, 1402, 1406, 1420, 1427, 1445, 1472, 1483, 1487, 1490, 1493, 1496, 1505, 1512, 1533, 1563, 1609, 1666, 1684, 2941, 2948, 2983, 3018, 3023, 3028, 3030, 3034, 3042, 3072, 3072, 3074, 3080, 3084, 3098, 3104, 3108, 3194, 3213, 3219, 3534, 3627
Zero-point energy: 1015.7 kJ/mol
Entropy at 298.15 K (vibrations below 60 cm^-1 counted as 60): 615.8 J/(mol K)
Rotational constants (GHz): 0.434, 0.115, 0.108

FC(F)c1cccc2nccnc12, C9H6F2N2:

Vibrational wavenumbers, cm⁻¹: 42, 100, 165, 180, 191, 306, 346, 434, 458, 474, 523, 544, 573, 589, 642, 679, 785, 796, 836, 860, 887, 907, 951, 992, 1004, 1019, 1048, 1082, 1099, 1141, 1174, 1226, 1250, 1287, 1325, 1375, 1391, 1397, 1433, 1449, 1513, 1537, 1609, 1631, 1660, 3142, 3168, 3184, 3196, 3211, 3218
Zero-point energy: 359.0 kJ/mol
Entropy at 298.15 K (vibrations below 60 cm^-1 counted as 60): 406.5 J/(mol K)
Rotational constants (GHz): 1.391, 0.681, 0.485

FC(F)c1ccccc1C#C[C@@H]1CCc2oncc2C1, C16H13F2NO:

Vibrational wavenumbers, cm⁻¹: 15, 23, 55, 61, 66, 104, 128, 162, 201, 214, 279, 296, 305, 327, 346, 368, 387, 426, 452, 505, 536, 553, 572, 581, 612, 631, 650, 655, 694, 710, 756, 774, 783, 845, 861, 886, 895, 902, 917, 941, 958, 978, 980, 985, 1008, 1059, 1076, 1083, 1093, 1098, 1154, 1164, 1179, 1189, 1203, 1211, 1225, 1236, 1269, 1279, 1297, 1303, 1322, 1325, 1359, 1384, 1386, 1392, 1414, 1434, 1484, 1489, 1490, 1500, 1523, 1527, 1621, 1653, 1681, 2293, 3038, 3045, 3059, 3064, 3093, 3101, 3102, 3110, 3189, 3201, 3210, 3220, 3242
Zero-point energy: 672.6 kJ/mol
Entropy at 298.15 K (vibrations below 60 cm^-1 counted as 60): 544.9 J/(mol K)
Rotational constants (GHz): 0.597, 0.243, 0.201

FC(F)c1ccccc1NCc1ccccc1, C14H13F2N:

Vibrational wavenumbers, cm⁻¹: 25, 34, 42, 77, 128, 145, 179, 189, 269, 282, 316, 346, 410, 414, 457, 476, 509, 534, 552, 565, 579, 627, 656, 703, 708, 735, 747, 766, 804, 838, 861, 863, 886, 922, 966, 991, 995, 1006, 1018, 1022, 1048, 1052, 1074, 1084, 1100, 1127, 1161, 1172, 1184, 1194, 1222, 1239, 1278, 1297, 1313, 1332, 1342, 1357, 1387, 1397, 1416, 1486, 1490, 1500, 1510, 1533, 1558, 1635, 1640, 1654, 1663, 2991, 3074, 3084, 3164, 3182, 3187, 3191, 3200, 3204, 3209, 3214, 3220, 3619
Zero-point energy: 631.8 kJ/mol
Entropy at 298.15 K (vibrations below 60 cm^-1 counted as 60): 499.3 J/(mol K)
Rotational constants (GHz): 0.889, 0.258, 0.232